Relaxed molecules, calculated positions (Å). Atoms in the order of the SMILES, hydrogens last

O=C(O)CC(O)(O)CCO

Double bond: O1=C2

Angles: O1–C2–O3 122°, O1–C2–C4 125°, O3–C2–C4 113°, C2–C4–C5 111°, C4–C5–O6 105°, C4–C5–O7 111°, C4–C5–C8 111°, O6–C5–O7 112°, O6–C5–C8 112°, O7–C5–C8 106°, C5–C8–C9 113°, C8–C9–O10 108°

Positions:
O1 0.998 -0.753 2.735
C2 1.366 -1.323 1.735
O3 2.503 -2.031 1.694
C4 0.612 -1.363 0.435
C5 -0.009 -0.005 0.114
O6 1.074 0.888 0.057
O7 -0.942 0.369 1.093
C8 -0.766 -0.053 -1.210
C9 -1.539 1.218 -1.493
O10 -0.606 2.298 -1.608
H11 2.899 -1.961 2.573
H12 1.283 -1.669 -0.364
H13 -0.179 -2.107 0.537
H14 0.747 1.690 -0.368
H15 -0.490 0.284 1.944
H16 -1.477 -0.880 -1.182
H17 -0.053 -0.241 -2.013
H18 -2.096 1.109 -2.426
H19 -2.237 1.409 -0.679
H20 -1.090 3.123 -1.572

C#C/C=N\OC(=O)CCC(=O)O

Double bonds: C3=N4, C6=O7, C10=O11
Triple bond: C1#C2

Angles: C1–C2–C3 177°, C2–C3–N4 127°, C3–N4–O5 110°, N4–O5–C6 112°, O5–C6–O7 125°, O5–C6–C8 109°, O7–C6–C8 126°, C6–C8–C9 111°, C8–C9–C10 111°, C9–C10–O11 125°, C9–C10–O12 112°, O11–C10–O12 123°

C3=N4 Z: C2 and O5 on the same side

Positions:
C1 0.551 1.464 -4.160
C2 -0.275 0.719 -3.694
C3 -1.270 -0.177 -3.209
N4 -1.508 -0.470 -1.983
O5 -0.636 0.239 -1.147
C6 -0.796 -0.095 0.174
O7 -1.551 -0.918 0.589
C8 0.116 0.774 1.001
C9 0.251 0.230 2.408
C10 0.982 -1.084 2.418
O11 1.582 -1.553 1.486
O12 0.914 -1.683 3.620
H13 1.284 2.122 -4.557
H14 -1.911 -0.683 -3.917
H15 -0.312 1.777 1.016
H16 1.082 0.838 0.504
H17 -0.721 0.084 2.873
H18 0.810 0.922 3.038
H19 1.409 -2.508 3.542

C[Si](C)(C)[C@@H]1C[C@@H]1[C@H]1CO1

Angles: C1–Si2–C3 110°, C1–Si2–C4 110°, C1–Si2–C5 108°, C3–Si2–C4 109°, C3–Si2–C5 107°, C4–Si2–C5 113°, Si2–C5–C6 125°, Si2–C5–C7 126°, C6–C5–C7 59°, C5–C6–C7 61°, C5–C7–C6 60°, C5–C7–C8 120°, C6–C7–C8 119°, C7–C8–C9 122°, C7–C8–O10 117°, C9–C8–O10 59°, C8–C9–O10 60°, C8–O10–C9 61°

Positions:
C1 1.046 0.184 2.158
Si2 1.098 -0.506 0.427
C3 2.241 -1.985 0.356
C4 1.731 0.804 -0.749
C5 -0.609 -1.108 -0.021
C6 -1.167 -1.184 -1.423
C7 -1.776 -0.233 -0.438
C8 -1.579 1.224 -0.643
C9 -2.620 2.198 -0.322
O10 -1.487 2.039 0.537
H11 2.032 0.518 2.486
H12 0.364 1.035 2.199
H13 0.694 -0.565 2.869
H14 1.912 -2.771 1.038
H15 2.275 -2.408 -0.648
H16 3.258 -1.707 0.637
H17 1.617 0.516 -1.795
H18 2.797 0.961 -0.568
H19 1.228 1.758 -0.593
H20 -0.927 -1.935 0.609
H21 -0.581 -0.750 -2.222
H22 -1.732 -2.060 -1.706
H23 -2.736 -0.505 -0.021
H24 -0.859 1.498 -1.405
H25 -2.663 3.140 -0.853
H26 -3.556 1.843 0.093

C[SiH2]c1cccs1

Aromatic bonds: C3:C4, C3:S7, C4:C5, C5:C6, C6:S7

Angles: C1–Si2–C3 111°, Si2–C3–C4 127°, Si2–C3–S7 123°, C4–C3–S7 110°, C3–C4–C5 114°, C4–C5–C6 112°, C5–C6–S7 111°, C3–S7–C6 93°

Positions:
C1 -2.601 -0.525 0.014
Si2 -0.965 -1.217 0.574
C3 0.442 -0.171 -0.032
C4 1.369 0.505 0.731
C5 2.307 1.247 -0.033
C6 2.086 1.129 -1.377
S7 0.745 0.121 -1.700
H8 -3.430 -1.116 0.402
H9 -2.664 -0.528 -1.074
H10 -2.721 0.502 0.356
H11 -0.865 -1.228 2.047
H12 -0.817 -2.600 0.074
H13 1.370 0.468 1.811
H14 3.105 1.837 0.389
H15 2.639 1.579 -2.183

O=[N+]([O-])c1ccc(-n2ccnn2)cc1

Double bond: O1=N2
Aromatic bonds: C4:C5, C4:C14, C5:C6, C6:C7, C7:C13, N8:C9, N8:N12, C9:C10, C10:N11, N11:N12, C13:C14

Angles: O1–N2–O3 125°, O1–N2–C4 118°, O3–N2–C4 118°, N2–C4–C5 119°, N2–C4–C14 119°, C5–C4–C14 122°, C4–C5–C6 119°, C5–C6–C7 120°, C6–C7–N8 120°, C6–C7–C13 121°, N8–C7–C13 119°, C7–N8–C9 130°, C7–N8–N12 120°, C9–N8–N12 110°, N8–C9–C10 104°, C9–C10–N11 109°, C10–N11–N12 109°, N8–N12–N11 108°, C7–C13–C14 120°, C4–C14–C13 119°

Positions:
O1 2.982 -3.026 -1.528
N2 2.109 -3.075 -0.675
O3 1.846 -4.058 0.002
C4 1.316 -1.862 -0.446
C5 0.317 -1.889 0.512
C6 -0.432 -0.743 0.727
C7 -0.167 0.405 -0.015
N8 -0.926 1.577 0.200
C9 -1.949 1.800 1.064
C10 -2.302 3.101 0.845
N11 -1.495 3.614 -0.128
N12 -0.667 2.697 -0.515
C13 0.843 0.417 -0.975
C14 1.590 -0.728 -1.193
H15 0.135 -2.792 1.073
H16 -1.213 -0.755 1.471
H17 -2.330 1.055 1.734
H18 -3.067 3.691 1.312
H19 1.030 1.320 -1.537
H20 2.379 -0.750 -1.927

CCCCCO[N+](=O)[O-]

Double bond: N7=O8

Angles: C1–C2–C3 112°, C2–C3–C4 112°, C3–C4–C5 114°, C4–C5–O6 106°, C5–O6–N7 113°, O6–N7–O8 113°, O6–N7–O9 118°, O8–N7–O9 129°

Positions:
C1 -1.003 0.215 -2.962
C2 -0.042 0.758 -1.916
C3 -0.283 0.159 -0.538
C4 0.680 0.704 0.508
C5 0.415 0.192 1.904
O6 0.666 -1.229 1.854
N7 0.449 -1.873 3.073
O8 0.660 -3.053 3.025
O9 0.088 -1.198 4.006
H10 -0.901 -0.866 -3.059
H11 -0.819 0.657 -3.940
H12 -2.036 0.427 -2.687
H13 -0.139 1.845 -1.857
H14 0.988 0.557 -2.220
H15 -1.310 0.369 -0.227
H16 -0.189 -0.927 -0.591
H17 0.605 1.794 0.548
H18 1.709 0.468 0.229
H19 -0.617 0.360 2.208
H20 1.079 0.641 2.639

FC(F)c1nccc(Br)n1

Aromatic bonds: C4:N5, C4:N10, N5:C6, C6:C7, C7:C8, C8:N10

Angles: F1–C2–F3 108°, F1–C2–C4 110°, F3–C2–C4 110°, C2–C4–N5 117°, C2–C4–N10 115°, N5–C4–N10 128°, C4–N5–C6 115°, N5–C6–C7 123°, C6–C7–C8 116°, C7–C8–Br9 120°, C7–C8–N10 123°, Br9–C8–N10 117°, C4–N10–C8 115°

Positions:
F1 2.893 0.329 -0.620
C2 1.735 0.809 -1.127
F3 1.777 2.157 -1.036
C4 0.568 0.276 -0.329
N5 0.543 0.554 0.967
C6 -0.502 0.066 1.638
C7 -1.498 -0.683 1.030
C8 -1.344 -0.901 -0.332
Br9 -2.626 -1.911 -1.267
N10 -0.324 -0.431 -1.027
H11 1.659 0.524 -2.174
H12 -0.541 0.283 2.697
H13 -2.340 -1.074 1.578

CC(=O)O[C@@H](N)C(=O)NCB(O)O

Double bonds: C2=O3, C7=O8

Angles: C1–C2–O3 125°, C1–C2–O4 112°, O3–C2–O4 123°, C2–O4–C5 117°, O4–C5–N6 110°, O4–C5–C7 108°, N6–C5–C7 108°, C5–C7–O8 119°, C5–C7–N9 115°, O8–C7–N9 125°, C7–N9–C10 122°, N9–C10–B11 114°, C10–B11–O12 116°, C10–B11–O13 124°, O12–B11–O13 119°

C5 [C@@H]: H17, N6, C7 clockwise seen from O4

Positions:
C1 0.099 0.476 3.329
C2 0.526 0.055 1.958
O3 1.010 0.798 1.128
O4 0.293 -1.236 1.734
C5 0.614 -1.737 0.391
N6 0.387 -3.127 0.333
C7 -0.325 -1.062 -0.612
O8 -1.527 -1.248 -0.525
N9 0.277 -0.320 -1.556
C10 -0.484 0.512 -2.478
B11 -0.519 2.047 -2.079
O12 -1.047 2.902 -3.000
O13 -0.060 2.544 -0.906
H14 -0.981 0.629 3.314
H15 0.587 1.409 3.590
H16 0.319 -0.299 4.056
H17 1.661 -1.500 0.210
H18 -0.602 -3.318 0.402
H19 0.893 -3.628 1.047
H20 1.249 -0.110 -1.412
H21 -1.502 0.124 -2.482
H22 -0.098 0.385 -3.490
H23 -1.059 3.804 -2.676
H24 0.290 1.903 -0.276